## Computed deprotonation enthalpies (isolated molecules, 298.15 K, from a machine-learned potential, ±1.9 kJ/mol)

### FC(F)(F)CC=CCS

| ion formed | atom | deprotonation enthalpy (kJ/mol) |
| --- | --- | --- |
| FC(F)(F)CC=CC[S-] | S | 1452.5 |

### Cc1ccc(O)nc1

| ion formed | atom | deprotonation enthalpy (kJ/mol) |
| --- | --- | --- |
| Cc1ccc([O-])nc1 | O | 1464.1 |

### Sc1nccnn1

| ion formed | atom | deprotonation enthalpy (kJ/mol) |
| --- | --- | --- |
| [S-]c1nccnn1 | S | 1392.9 |

### C=Cc1nc(O)c[nH]1

| ion formed | atom | deprotonation enthalpy (kJ/mol) |
| --- | --- | --- |
| C=Cc1nc(O)c[n-]1 | N | 1437.2 |
| C=Cc1nc([O-])c[nH]1 | O | 1486.1 |

### O=C1C=CCC(CO)C1

| ion formed | atom | deprotonation enthalpy (kJ/mol) |
| --- | --- | --- |
| O=C1C=CCC(CO)[CH-]1 | C | 1518.5 |
| O=C1C=CCC(C[O-])C1 | O | 1524.2 |

### C=CC(C)OC(C)=O

| ion formed | atom | deprotonation enthalpy (kJ/mol) |
| --- | --- | --- |
| C=CC(C)OC([CH2-])=O | C | 1550.1 |

### COC(CO)OC

| ion formed | atom | deprotonation enthalpy (kJ/mol) |
| --- | --- | --- |
| COC(C[O-])OC | O | 1561.9 |

### CSCC=NCO

| ion formed | atom | deprotonation enthalpy (kJ/mol) |
| --- | --- | --- |
| CSCC=NC[O-] | O | 1515.9 |

### C=CCCCC(C)=O

| ion formed | atom | deprotonation enthalpy (kJ/mol) |
| --- | --- | --- |
| C=CCC[CH-]C(C)=O | C | 1525.3 |
| C=CCCCC([CH2-])=O | C | 1529.8 |